Proton affinities (computed, gas phase, 298.15 K, machine-learned potential, ±0.6 kcal/mol)

**NCCNS(=O)(=O)c1cccc(C2CC2)c1**

| ion formed | atom | proton affinity (kcal/mol) |
| --- | --- | --- |
| [NH3+]CCNS(=O)(=O)c1cccc(C2CC2)c1 | N | 227.0 |
| NCCNS(=O)(=[OH+])c1cccc(C2CC2)c1 | O | 205.3 |

**COC(=O)c1cccc2cc(S(C)(=O)=O)[nH]c12**

| ion formed | atom | proton affinity (kcal/mol) |
| --- | --- | --- |
| COC(=[OH+])c1cccc2cc(S(C)(=O)=O)[nH]c12 | O | 200.7 |
| COC(=O)c1cccc2cc(S(C)(=O)=[OH+])[nH]c12 | O | 198.8 |
| C[OH+]C(=O)c1cccc2cc(S(C)(=O)=O)[nH]c12 | O | 178.3 |

**Cc1ccc(CN(C=O)CC(F)F)cc1**

| ion formed | atom | proton affinity (kcal/mol) |
| --- | --- | --- |
| Cc1ccc(CN(C=[OH+])CC(F)F)cc1 | O | 212.6 |

**O=[N+]([O-])C1(S(=O)(=O)c2nnc3cncnc3n2)CN1**

| ion formed | atom | proton affinity (kcal/mol) |
| --- | --- | --- |
| O=[N+]([O-])C1(S(=O)(=O)c2nc3ncncc3n[nH+]2)CN1 | N | 202.4 |
| O=[N+]([O-])C1(S(=O)(=O)c2nnc3cnc[nH+]c3n2)CN1 | N | 200.7 |
| O=[N+]([O-])C1(S(=O)(=O)c2nnc3cncnc3n2)C[NH2+]1 | N | 199.4 |
| O=[N+]([O-])C1(S(=O)(=O)c2nnc3cncnc3[nH+]2)CN1 | N | 199.0 |
| O=[N+]([O-])C1(S(=O)(=O)c2nnc3c[nH+]cnc3n2)CN1 | N | 198.0 |
| O=[N+]([O-])C1(S(=O)(=O)c2n[nH+]c3cncnc3n2)CN1 | N | 191.4 |
| O=[N+]([O-])C1(S(=O)(=[OH+])c2nnc3cncnc3n2)CN1 | O | 187.1 |

**OCCC1(Cl)Cc2nc(NO)sc2C1**

| ion formed | atom | proton affinity (kcal/mol) |
| --- | --- | --- |
| OCCC1(Cl)Cc2[nH+]c(NO)sc2C1 | N | 224.3 |
| OCCC1(Cl)Cc2nc([NH2+]O)sc2C1 | N | 204.0 |
| ONc1nc2c(s1)CC(Cl)(CC[OH2+])C2 | O | 196.9 |

**CC(C)(C)c1cc(C2CC2)[nH]n1**

| ion formed | atom | proton affinity (kcal/mol) |
| --- | --- | --- |
| CC(C)(C)c1cc(C2CC2)[nH][nH+]1 | N | 228.0 |

**FC(F)(F)c1ccc2ccc(S)nc2c1**

| ion formed | atom | proton affinity (kcal/mol) |
| --- | --- | --- |
| FC(F)(F)c1ccc2ccc(S)[nH+]c2c1 | N | 218.8 |
| FC(F)(F)c1ccc2ccc([SH2+])nc2c1 | S | 183.9 |

**C=COCC(=C)SC**

| ion formed | atom | proton affinity (kcal/mol) |
| --- | --- | --- |
| C=COCC(=C)[SH+]C | S | 203.0 |
| C=C[OH+]CC(=C)SC | O | 194.7 |